Geometry and vibrations, calculated (isolated molecules, Å, at the energy minimum)

C[Si](C)(C)/C=C/c1cccc(C(F)F)c1, C12H16F2Si

31
C[Si](C)(C)/C=C/c1cccc(C(F)F)c1
H 1.01 -1.00 -2.18
H 0.52 1.37 3.04
C -0.30 -0.18 -3.65
F -3.38 3.07 -2.12
C -1.56 1.09 -1.54
H 1.40 -2.72 4.01
F -3.10 2.80 -4.28
H -1.74 0.80 -4.91
H 1.40 -1.39 -0.13
C 0.16 -0.37 -2.36
C -2.02 1.28 -2.84
H 3.82 -1.12 1.95
C -3.23 2.14 -3.10
H 0.03 -2.86 2.91
H 0.20 -0.67 -4.47
C 0.90 -0.74 0.58
C -0.47 0.26 -1.28
H 3.52 -0.55 3.59
H -0.70 0.13 3.30
C 0.37 0.35 3.37
C -1.39 0.64 -3.90
H 0.65 0.29 4.43
Si 1.39 -0.86 2.38
H 1.64 -3.33 2.38
H -0.55 0.75 0.82
H -2.05 1.60 -0.72
C -0.03 0.11 0.12
H 3.41 0.57 2.23
H -4.16 1.57 -3.15
C 3.20 -0.45 2.55
C 1.08 -2.60 2.97

Harmonic vibrations (cm^-1): 10, 16, 52, 60, 73, 140, 149, 152, 170, 171, 176, 183, 195, 224, 234, 284, 300, 336, 389, 435, 496, 516, 553, 585, 634, 672, 676, 701, 702, 706, 741, 753, 776, 803, 832, 838, 863, 868, 891, 918, 933, 965, 999, 1016, 1017, 1096, 1114, 1132, 1191, 1201, 1226, 1285, 1287, 1288, 1295, 1312, 1348, 1355, 1391, 1407, 1458, 1460, 1461, 1463, 1470, 1471, 1479, 1530, 1634, 1647, 1661, 3027, 3028, 3029, 3086, 3106, 3109, 3110, 3112, 3113, 3114, 3116, 3131, 3186, 3193, 3200, 3212
Zero-point energy: 155.5 kcal/mol
Entropy at 298.15 K (vibrations below 60 cm^-1 counted as 60): 562.4 J/(mol K)
Rotational constants (GHz): 1.177, 0.189, 0.172

C[Si](C)(C)/C=C\c1cccc(C(F)F)c1, C12H16F2Si

31
C[Si](C)(C)/C=C\c1cccc(C(F)F)c1
H -3.18 -0.71 0.34
H -0.98 2.75 2.20
H 4.29 -0.51 0.63
C 0.01 -1.67 -0.52
F 3.23 -1.09 2.21
C 2.75 -1.77 -1.09
F 2.92 0.82 1.21
H -1.69 1.26 2.82
H 3.81 -1.80 -1.31
C -3.19 2.22 0.02
H 0.59 -0.61 1.25
H -1.97 -2.55 -0.41
H -3.96 1.97 0.76
C 2.29 -1.13 0.05
H -0.23 -2.82 -2.32
H -3.02 3.30 0.08
H -0.28 2.87 -0.94
H 0.66 1.40 -0.70
C 0.93 -1.09 0.34
Si -1.61 1.27 0.34
H -3.59 2.00 -0.97
C -1.02 1.67 2.07
C -1.44 -1.62 -0.24
H -0.02 1.28 2.26
C -0.34 1.78 -0.92
C -2.12 -0.53 0.17
C 1.84 -2.39 -1.94
C 3.26 -0.49 0.99
C 0.48 -2.35 -1.65
H 2.18 -2.89 -2.83
H -0.62 1.44 -1.92

Harmonic vibrations (cm^-1): 14, 23, 31, 50, 101, 124, 134, 144, 160, 172, 179, 200, 218, 226, 241, 289, 338, 360, 400, 467, 486, 556, 565, 597, 666, 669, 682, 686, 702, 705, 714, 727, 767, 782, 797, 828, 866, 866, 880, 932, 934, 981, 997, 1012, 1017, 1081, 1091, 1126, 1168, 1186, 1220, 1269, 1288, 1291, 1297, 1305, 1346, 1376, 1402, 1426, 1457, 1460, 1461, 1469, 1472, 1477, 1480, 1520, 1627, 1652, 1659, 3026, 3027, 3029, 3093, 3101, 3106, 3106, 3109, 3112, 3118, 3127, 3130, 3178, 3184, 3203, 3206
Zero-point energy: 155.5 kcal/mol
Entropy at 298.15 K (vibrations below 60 cm^-1 counted as 60): 555.5 J/(mol K)
Rotational constants (GHz): 0.736, 0.370, 0.289

Cc1ccc(-c2ccc([N+](=O)[O-])cc2)s1, C11H9NO2S

24
Cc1ccc(-c2ccc([N+](=O)[O-])cc2)s1
C -2.26 -1.29 1.28
C 1.43 0.62 -1.41
C -2.88 -0.14 -0.76
H 5.28 1.31 -0.23
H 4.98 0.25 1.15
S 1.95 0.33 1.07
H -1.30 0.87 -1.78
C 0.82 0.26 -0.24
C -0.94 -0.91 1.08
N -4.60 -1.31 0.54
C 4.60 1.10 0.59
H 0.92 0.63 -2.36
C -3.21 -0.90 0.35
H -0.19 -1.23 1.79
C -0.57 -0.14 -0.02
O -4.87 -1.98 1.53
H -2.56 -1.89 2.12
C -1.56 0.25 -0.94
H 4.59 1.96 1.26
H -3.65 0.16 -1.46
H 3.45 1.25 -2.05
C 2.80 0.95 -1.25
C 3.23 0.83 0.05
O -5.42 -0.96 -0.30

Harmonic vibrations (cm^-1): 34, 50, 60, 88, 92, 132, 212, 238, 249, 298, 335, 401, 416, 465, 476, 530, 537, 584, 600, 638, 687, 700, 728, 757, 767, 814, 845, 865, 870, 893, 966, 985, 994, 1004, 1033, 1063, 1075, 1125, 1135, 1195, 1204, 1239, 1294, 1317, 1341, 1368, 1383, 1420, 1440, 1489, 1500, 1510, 1547, 1579, 1596, 1646, 1648, 3044, 3112, 3132, 3190, 3201, 3207, 3221, 3235, 3235
Zero-point energy: 111.6 kcal/mol
Entropy at 298.15 K (vibrations below 60 cm^-1 counted as 60): 483.2 J/(mol K)
Rotational constants (GHz): 2.189, 0.221, 0.202

OCC[C@@H](F)c1ccco1, C7H9FO2

19
OCC[C@@H](F)c1ccco1
H -0.43 -1.72 -0.11
H -1.20 -1.71 -3.51
C 0.88 1.10 2.73
C 0.68 0.66 0.60
H 2.78 0.91 0.08
C -1.75 -1.21 -1.71
F -0.84 1.42 -1.02
C -0.08 0.32 -0.62
H -1.73 -0.62 0.35
H 0.63 0.12 -1.42
H -2.45 -2.02 -1.51
C 2.13 1.20 2.22
C 2.00 0.92 0.82
O -0.77 -1.60 -2.67
H 0.47 1.22 3.72
C -1.01 -0.86 -0.43
H 3.02 1.45 2.76
O -0.02 0.76 1.77
H -2.31 -0.34 -2.06

Harmonic vibrations (cm^-1): 54, 57, 109, 126, 195, 232, 261, 341, 399, 464, 536, 611, 702, 751, 758, 830, 850, 884, 900, 922, 957, 979, 1031, 1093, 1094, 1106, 1118, 1189, 1202, 1246, 1258, 1289, 1305, 1339, 1372, 1416, 1429, 1457, 1470, 1530, 1547, 1648, 3026, 3057, 3076, 3102, 3118, 3259, 3270, 3292, 3866
Zero-point energy: 96.0 kcal/mol
Entropy at 298.15 K (vibrations below 60 cm^-1 counted as 60): 409.4 J/(mol K)
Rotational constants (GHz): 3.326, 0.683, 0.674

N[C@@H]1C[C@H](C(=O)O)CCC1=O, C7H11NO3

22
N[C@@H]1C[C@H](C(=O)O)CCC1=O
C 1.28 -0.05 2.10
C 0.21 0.17 1.07
H 1.47 -0.40 -0.58
H -0.24 1.10 -3.35
O 1.61 -1.12 2.56
O 1.88 1.10 2.45
H -0.35 1.06 1.38
H 1.01 0.19 -2.91
C -0.19 0.72 -1.37
C -1.18 -0.44 -1.40
H 1.52 1.33 -0.22
H -2.44 0.05 0.24
C -0.72 -1.03 0.98
H -1.18 -1.23 1.95
H -0.14 -1.91 0.72
H -2.44 -1.66 -0.21
N 0.46 1.00 -2.63
H -0.76 1.61 -1.07
C -1.81 -0.79 -0.07
H 2.58 0.87 3.09
O -1.43 -1.04 -2.43
C 0.86 0.46 -0.29

Harmonic vibrations (cm^-1): 31, 60, 120, 152, 159, 180, 281, 299, 345, 362, 415, 462, 492, 597, 607, 643, 700, 741, 766, 839, 896, 915, 942, 960, 1001, 1036, 1084, 1100, 1133, 1142, 1174, 1198, 1228, 1256, 1285, 1300, 1315, 1350, 1356, 1372, 1376, 1412, 1430, 1479, 1496, 1511, 1674, 1778, 1816, 3007, 3023, 3031, 3042, 3059, 3108, 3114, 3123, 3493, 3569, 3769
Zero-point energy: 115.2 kcal/mol
Entropy at 298.15 K (vibrations below 60 cm^-1 counted as 60): 427.4 J/(mol K)
Rotational constants (GHz): 2.065, 0.704, 0.577

CSc1cc(C(=O)CO)c([P@@](C)CO)cc1NO, C11H16NO4PS

34
CSc1cc(C(=O)CO)c([P@@](C)CO)cc1NO
S 2.27 -1.94 2.50
H 0.92 -3.59 1.10
H 0.24 -2.83 3.47
C 0.89 2.40 -0.01
H 1.29 4.60 -0.18
O -0.52 -3.81 -0.24
H 2.17 0.77 1.70
C 0.64 0.96 0.19
C -0.54 1.21 -3.23
H -1.24 1.38 -4.05
H -1.31 -4.22 0.13
H 1.63 -2.86 4.58
H -0.03 0.26 -3.40
P -1.51 1.18 -1.67
O 1.82 4.52 0.63
C -0.37 0.29 -0.54
C -2.68 -0.18 -2.14
N 0.04 -3.13 0.87
O 0.42 3.01 -0.95
H -1.27 -1.65 -0.85
C 1.74 3.17 0.99
H -2.20 -1.00 -2.68
C -0.54 -1.08 -0.30
C 0.25 -1.77 0.62
H 0.77 -1.33 4.29
H 0.18 2.02 -3.21
H 2.74 2.73 1.01
H -3.17 -0.59 -1.25
C 1.40 0.27 1.13
H 1.30 3.06 1.98
O -3.64 0.36 -3.05
C 1.22 -1.09 1.36
H -4.02 1.14 -2.65
C 1.10 -2.27 3.84

Harmonic vibrations (cm^-1): 28, 39, 61, 84, 101, 102, 113, 114, 126, 154, 163, 167, 178, 192, 206, 231, 242, 260, 272, 280, 324, 333, 354, 373, 388, 405, 443, 448, 474, 520, 559, 592, 649, 679, 694, 717, 725, 737, 756, 791, 836, 860, 894, 914, 919, 951, 964, 983, 997, 1022, 1029, 1056, 1065, 1126, 1144, 1175, 1252, 1271, 1274, 1293, 1304, 1308, 1316, 1340, 1354, 1390, 1396, 1411, 1456, 1458, 1471, 1474, 1481, 1495, 1498, 1499, 1518, 1578, 1631, 1718, 3009, 3014, 3039, 3048, 3053, 3086, 3125, 3151, 3152, 3163, 3199, 3244, 3473, 3709, 3810, 3819
Zero-point energy: 166.2 kcal/mol
Entropy at 298.15 K (vibrations below 60 cm^-1 counted as 60): 620.5 J/(mol K)
Rotational constants (GHz): 0.372, 0.259, 0.162